# Bond dissociation enthalpies (calculated, isolated molecules, 298.15 K, ±0.5 kcal/mol)

## C=CCS(=O)(=O)NCOC

bond	radicals formed	bond dissociation enthalpy (kcal/mol)
C-C	vinyl radical, [CH]=C + [CH2]S(=O)(=O)NCOC	104.1
C-S	allyl radical, [CH2]C=C + COCN[S](=O)=O	61.7
N-S	C=CC[S](=O)=O + COC[NH]	76.7
C-N	C=CCS([NH])(=O)=O + [CH2]OC	90.7
C-O	[CH2]NS(=O)(=O)CC=C + methoxy radical, C[O]	85.2
C-O	C=CCS(=O)(=O)NC[O] + methyl radical, [CH3]	84.1
C-H	[CH]=CCS(=O)(=O)NCOC + hydrogen atom, [H]	112.1
C-H	C=[C]CS(=O)(=O)NCOC + hydrogen atom, [H]	110.2
C-H	C=C[CH]S(=O)(=O)NCOC + hydrogen atom, [H]	89.0
N-H	C=CCS(=O)(=O)[N]COC + hydrogen atom, [H]	104.0
C-H	C=CCS(=O)(=O)N[CH]OC + hydrogen atom, [H]	97.1
C-H	[CH2]OCNS(=O)(=O)CC=C + hydrogen atom, [H]	97.2

## C=CCS(=O)(=O)NCS

bond	radicals formed	bond dissociation enthalpy (kcal/mol)
C-C	vinyl radical, [CH]=C + [CH2]S(=O)(=O)NCS	103.6
C-S	allyl radical, [CH2]C=C + O=[S](=O)NCS	61.8
N-S	C=CC[S](=O)=O + [NH]CS	74.5
C-N	C=CCS([NH])(=O)=O + [CH2]S	83.4
C-S	[CH2]NS(=O)(=O)CC=C + sulfanyl radical, [SH]	70.0
C-H	[CH]=CCS(=O)(=O)NCS + hydrogen atom, [H]	112.2
C-H	C=[C]CS(=O)(=O)NCS + hydrogen atom, [H]	110.4
C-H	C=C[CH]S(=O)(=O)NCS + hydrogen atom, [H]	89.4
N-H	C=CCS(=O)(=O)[N]CS + hydrogen atom, [H]	101.2
C-H	C=CCS(=O)(=O)N[CH]S + hydrogen atom, [H]	93.2
S-H	C=CCS(=O)(=O)NC[S] + hydrogen atom, [H]	87.6

## C=CCS(=O)(=O)NC[N+](=O)[O-]

bond	radicals formed	bond dissociation enthalpy (kcal/mol)
C-C	vinyl radical, [CH]=C + [CH2]S(=O)(=O)NC[N+](=O)[O-]	103.1
C-S	allyl radical, [CH2]C=C + O=[N+]([O-])CN[S](=O)=O	61.5
N-S	C=CC[S](=O)=O + [NH]C[N+](=O)[O-]	73.5
C-N	C=CCS([NH])(=O)=O + [CH2][N+](=O)[O-]	89.4
C-H	[CH]=CCS(=O)(=O)NC[N+](=O)[O-] + hydrogen atom, [H]	111.5
C-H	C=[C]CS(=O)(=O)NC[N+](=O)[O-] + hydrogen atom, [H]	109.0
C-H	C=C[CH]S(=O)(=O)NC[N+](=O)[O-] + hydrogen atom, [H]	87.3
N-H	C=CCS(=O)(=O)[N]C[N+](=O)[O-] + hydrogen atom, [H]	105.9
C-H	C=CCS(=O)(=O)N[CH][N+](=O)[O-] + hydrogen atom, [H]	89.2
C-N	[CH2]NS(=O)(=O)CC=C + O=[N+][O-]	56.0